**Geometry (computed, isolated molecules, Å, at the energy minimum)**

32
C12H19N
C -1.18 1.89 1.16
H 2.18 -3.16 -0.93
C 1.57 0.12 -1.89
C 0.12 0.04 -1.39
C -1.34 -1.12 0.40
H 1.56 0.16 -2.98
C 0.60 -1.99 -0.01
C 0.17 1.35 1.42
H 1.07 -2.20 0.95
C -1.89 2.55 2.32
H -2.01 3.84 0.52
H -1.38 2.56 3.27
H -0.36 1.02 -1.43
H -1.79 1.37 0.45
H -2.96 2.43 2.37
H -2.21 -0.71 -0.11
H -0.44 3.96 1.43
N 0.75 0.32 0.95
C 2.42 -1.06 -1.40
H 2.01 1.06 -1.55
H 0.76 1.95 2.13
H 1.00 -2.54 -2.06
H 3.22 -1.27 -2.12
C -0.85 -2.52 -0.05
H -1.09 -3.36 0.59
C -1.33 3.39 1.22
C 1.56 -2.29 -1.16
H -0.46 -0.62 -2.05
H -1.16 -2.75 -1.07
H -1.49 -1.07 1.48
H 2.91 -0.79 -0.46
C 0.05 -0.54 0.01
SMILES: C(=N/[C@@]12CCCC[C@@H]1CC2)/C1CC1

32
C12H19N
H 0.88 -2.57 -0.63
H -3.49 0.80 -0.71
C 0.68 1.25 0.53
C -1.82 0.05 0.66
H 2.48 -3.03 1.21
H 2.28 2.43 -0.34
H -1.92 -0.95 1.06
C 0.59 -1.89 1.40
C 0.41 -3.29 1.94
C -1.30 1.29 -0.98
H -1.16 2.26 -2.92
N 0.05 -0.75 -0.74
H 2.00 0.89 -1.13
H 2.19 -2.35 2.87
H 1.32 2.70 -2.61
C 0.66 2.46 -1.76
H -1.51 2.22 -0.44
H 0.28 2.10 1.09
H 1.34 0.69 1.20
H -0.24 0.75 -2.77
C 1.50 1.75 -0.68
C 0.50 -1.72 -0.06
H -0.10 -3.39 2.89
C -2.50 0.36 -0.71
C -0.47 0.43 -0.02
H 0.31 3.41 -1.36
C 1.77 -2.67 1.94
H -2.11 0.79 1.41
H 0.22 -1.09 2.02
H -2.48 -0.52 -1.35
C -0.56 1.66 -2.24
H 0.21 -4.07 1.22
SMILES: C(=N/[C@@]12CCCC[C@H]1CC2)/C1CC1

32
C12H19N
H -1.98 1.47 0.55
H -2.87 -3.83 -1.29
H 1.50 -0.69 1.16
C -1.63 -1.16 0.52
H -1.47 -2.70 -1.68
C 2.10 1.35 1.38
H 2.82 1.09 2.14
H -3.18 -2.64 0.88
H -1.64 -4.61 0.76
C -1.32 -3.69 0.28
C 1.75 2.01 -1.00
N -0.58 -0.84 -0.10
C -2.05 -3.23 -0.93
H 3.19 0.55 -0.30
H -0.56 2.51 0.72
H -1.49 1.18 -1.89
H 3.60 2.22 0.09
H 0.46 0.21 2.25
H -0.73 2.78 -1.77
H 1.37 2.98 -0.65
H -0.27 -3.46 0.34
H 1.66 2.31 1.68
H 2.22 2.19 -1.97
C 1.02 0.28 1.31
C 2.77 1.52 0.02
C -0.77 1.78 -1.34
H -2.13 -0.48 1.22
C 0.03 0.47 0.16
C 0.58 1.04 -1.17
H 0.82 0.26 -1.90
C -2.24 -2.50 0.37
C -0.97 1.65 0.18
SMILES: C(=N\[C@@]12CCCC[C@@H]1CC2)/C1CC1

32
C12H19N
C 0.75 -0.18 -2.33
H -0.29 -2.87 3.96
C 1.30 0.68 -1.17
H -2.11 1.43 0.92
H 1.15 -4.04 2.25
C 0.39 -0.84 1.27
H -2.04 -0.18 -1.52
H 0.20 1.79 1.88
C -0.01 2.05 0.85
H 2.24 -2.59 2.18
C 0.09 -2.13 1.90
H 0.53 -1.17 -1.93
C -1.01 1.61 -0.96
H -0.78 -2.63 1.51
H 1.28 -0.31 1.66
H 2.14 0.18 -0.69
H 0.55 2.94 0.57
C 1.25 -2.98 2.36
H -0.88 -0.34 -3.73
C -1.66 0.72 -2.00
H -2.48 1.21 -2.52
H -0.57 2.47 -1.49
C -1.50 2.16 0.40
H 1.66 1.64 -1.56
H 0.82 -1.42 3.88
C 0.14 0.93 -0.22
H -0.27 1.29 -3.53
C 0.40 -2.28 3.37
N -0.32 -0.36 0.33
H -1.97 3.14 0.42
C -0.53 0.38 -2.98
H 1.52 -0.30 -3.09
SMILES: C(=N\[C@@]12CCCC[C@H]1CC2)/C1CC1

49
C14H28N3O2PS
C 0.29 0.11 -2.17
C -2.20 1.46 -0.44
H 4.70 2.65 2.03
C -3.69 -2.07 -0.14
H 0.51 1.31 -0.54
H -5.94 -2.67 -2.18
C -1.00 -0.47 -1.61
H -3.46 0.40 -3.03
C -1.91 -1.17 -2.65
H 0.88 -0.71 -2.58
H 3.95 0.62 0.53
C 2.99 1.08 0.28
C 4.79 2.11 2.97
H -2.08 -2.23 -2.50
N -2.09 0.49 -1.38
H -3.52 2.67 0.44
H 2.82 -0.26 -1.38
O -1.26 1.81 0.26
P -4.52 -0.91 -1.30
S 1.58 -1.36 0.37
H 3.76 -1.39 1.42
H -5.52 -1.51 -3.43
H 2.44 2.60 1.71
H 3.21 1.94 -0.34
H -0.80 -1.07 -0.72
H -4.25 1.53 -0.60
H -4.45 -2.58 0.44
C 2.82 0.81 2.83
C 2.18 0.14 -0.59
N -3.43 2.08 -0.37
H -3.07 -1.50 0.55
C -5.13 -2.07 -2.59
C 2.40 -0.64 2.95
H 0.02 0.77 -3.00
O 4.24 0.82 2.90
H 1.22 1.37 1.52
N 1.11 0.85 -1.22
H 2.43 1.35 3.70
C -3.06 -0.22 -2.22
H -1.59 -0.99 -3.67
H -3.07 -2.81 -0.65
H -4.34 -2.74 -2.94
H 4.32 2.70 3.76
H 2.63 -2.58 2.04
C 2.73 -1.53 1.76
C 2.30 1.53 1.58
H 1.32 -0.68 3.13
H 2.90 -1.04 3.84
H 5.85 1.99 3.20
SMILES: CO[C@@H]1CCS[C@@H](NC[C@@H]2C[C@@H](P(C)C)N2C(N)=O)CC1

49
C14H28N3O2PS
H 4.45 1.60 -3.45
C 3.35 -0.79 -1.90
H -0.80 1.33 1.76
N -0.40 0.62 -0.14
C 6.01 -0.70 -2.74
O -0.24 -1.28 -2.30
H 1.38 1.08 0.81
N 1.44 -2.63 -3.04
S -1.14 -1.02 1.91
H 6.27 -1.61 -2.19
H -3.66 -0.05 4.48
C -1.21 0.61 1.04
H -1.51 0.51 3.68
H -4.00 -0.93 1.61
H -1.36 -1.13 4.26
H -5.72 1.80 3.24
C 0.95 -1.47 -2.48
H -4.53 1.65 1.37
C 4.07 0.83 -4.11
O -5.53 -0.18 2.63
H 1.47 1.48 -1.70
H -3.63 -1.67 3.81
H 3.64 0.27 0.03
C -2.63 1.02 0.66
C -1.84 -0.52 3.50
H 6.09 0.16 -2.07
C -3.35 -0.64 3.62
H -3.26 1.83 2.57
H 3.55 -1.71 -1.34
C 1.01 0.36 0.07
H 0.72 -3.18 -3.49
H -2.54 1.98 0.15
C 1.81 0.57 -1.20
H 3.00 0.98 -4.27
C -5.99 0.79 3.54
H -5.63 0.61 4.56
H 4.57 0.91 -5.08
H -0.75 -0.01 -0.85
H 3.91 1.31 -1.38
N 1.91 -0.57 -2.13
C -4.12 -0.17 2.38
P 4.33 -0.86 -3.46
H 2.32 -2.59 -3.52
H -7.08 0.71 3.54
H 1.22 -0.64 0.47
H 6.74 -0.59 -3.55
H -3.00 0.30 -0.08
C -3.65 1.16 1.79
C 3.35 0.47 -1.00
SMILES: CO[C@@H]1CCS[C@@H](NC[C@H]2C[C@H](P(C)C)N2C(N)=O)CC1